Calculated enthalpies of isomers (isolated molecules, 298.15 K)

**C11H11N3OS2 (±0.7 kcal/mol)**

isomer                             ΔH relative to the lowest isomer listed (kcal/mol)
CSc1ccc(O[C@@H]2CSc3nc[nH]c32)nc1  0.0
CC(=O)c1ncc(S[C@@H](C)c2cccnn2)s1  14.1
C#Cc1nc(SCCCO)c2nnsc2c1C           45.7

**C10H16ClF2NO2 (±0.3 kcal/mol)**

isomer                                           ΔH relative to the lowest isomer listed (kcal/mol)
CC(C)(C)[C@@]1(N)[C@H](C(=O)O)C[C@]1(Cl)C(F)F    0.0
CC(C)(C)[C@@]1(N)[C@H](C(=O)O)C[C@@]1(Cl)C(F)F   0.2
CC(C)(C)[C@@]1(N)[C@@H](C(=O)O)C[C@@]1(Cl)C(F)F  3.3
CC(C)(C)[C@@]1(N)[C@@H](C(=O)O)C[C@]1(Cl)C(F)F   3.3

**C14H18N4O3S2 (±0.3 kcal/mol)**

isomer                                                     ΔH relative to the lowest isomer listed (kcal/mol)
CC(C)(C)[C@@H]1C[C@@H](C#N)N(C(=O)OCC(=O)c2cnsn2)[C@H]1S   0.0
CC(C)(C)[C@@H]1C[C@H](C#N)N(C(=O)OCC(=O)c2cnsn2)[C@H]1S    0.3
CC(C)(C)[C@@H]1C[C@@H](C#N)N(C(=O)OCC(=O)c2cnsn2)[C@@H]1S  0.9
CC(C)(C)[C@@H]1C[C@H](C#N)N(C(=O)OCC(=O)c2cnsn2)[C@@H]1S   2.8